Bond dissociation enthalpies of NC=CC=C[N+](=O)[O-], calculated (gas phase, 298.15 K, ±0.02 eV)

bond	radicals formed	bond dissociation enthalpy (eV)
C-N	[CH]=CC=CN + O=[N+][O-]	3.283
N-H	[NH]C=CC=C[N+](=O)[O-] + [H]	3.678
C-H	NC=C[C]=C[N+](=O)[O-] + [H]	4.443
C-H	NC=[C]C=C[N+](=O)[O-] + [H]	4.612
C-N	[NH2] + [CH]=CC=C[N+](=O)[O-]	4.644
C-H	N[C]=CC=C[N+](=O)[O-] + [H]	4.713
C-H	NC=CC=[C][N+](=O)[O-] + [H]	5.085
C-C	[CH]=CN + [CH]=C[N+](=O)[O-]	5.405